Effects of one substituent, computed (isolated molecules, 298.15 K, ±0.5 kcal/mol):

Bond dissociation enthalpy

substituent: molecule, product, bond dissociation enthalpy (kcal/mol)
- methoxy: C=CCCCC(Br)OC, C=CCCC[C](Br)OC + [H], 95.7
- bromo: C=CCCCC(Br)Br, C=CCCC[C](Br)Br + [H], 95.9
- methylsulfonyl: C=CCCCC(Br)S(C)(=O)=O, C=CCCC[C](Br)S(C)(=O)=O + [H], 96.5
- aminomethyl: C=CCCCC(Br)CN, C=CCCC[C](Br)CN + [H], 97.9
- trifluoromethoxy: C=CCCCC(Br)OC(F)(F)F, C=CCCC[C](Br)OC(F)(F)F + [H], 98.4
- H: C=CCCCCBr, C=CCCC[CH]Br + [H], 98.5

Proton affinity

substituent: molecule, product, proton affinity (kcal/mol)
- trifluoromethyl: C#CC1CC(=O)N(C(F)(F)F)C1, C#CC1CC(=[OH+])N(C(F)(F)F)C1, 199.8
- chloro: C#CC1CC(=O)N(Cl)C1, C#CC1CC(=[OH+])N(Cl)C1, 206.5
- acetyl: C#CC1CC(=O)N(C(C)=O)C1, C#CC1CC(=[OH+])N(C(C)=O)C1, 210.2
- methoxy: C#CC1CC(=O)N(OC)C1, C#CC1CC(=[OH+])N(OC)C1, 214.5
- methyl: C#CC1CC(=O)N(C)C1, C#CC1CC(=[OH+])N(C)C1, 215.7
- methoxycarbonyl: C#CC1CC(=O)N(C(=O)OC)C1, C#CC1CC(=[OH+])N(C(=O)OC)C1, 215.9
- cyclopropyl: C#CC1CC(=O)N(C2CC2)C1, C#CC1CC(=[OH+])N(C2CC2)C1, 218.1
- aminomethyl: C#CC1CC(=O)N(CN)C1, C#CC1CC(=[OH+])N(CN)C1, 221.9